Enthalpies of homolysis of O=CCC(O)CF (computed, isolated molecules, 298.15 K, machine-learned potential, ±1.8 kJ/mol):

{"bond": "C-C", "radicals_formed": "[CH2]C=O + O[CH]CF", "enthalpy_of_homolysis_kj_per_mol": 338.0}
{"bond": "C-C", "radicals_formed": "[CH]=O + [CH2]C(O)CF", "enthalpy_of_homolysis_kj_per_mol": 355.7}
{"bond": "C-C", "radicals_formed": "O=CC[CH]O + [CH2]F", "enthalpy_of_homolysis_kj_per_mol": 369.7}
{"bond": "C-H", "radicals_formed": "O=[C]CC(O)CF + [H]", "enthalpy_of_homolysis_kj_per_mol": 378.4}
{"bond": "C-H", "radicals_formed": "O=C[CH]C(O)CF + [H]", "enthalpy_of_homolysis_kj_per_mol": 389.2}
{"bond": "C-H", "radicals_formed": "O=CC[C](O)CF + [H]", "enthalpy_of_homolysis_kj_per_mol": 390.2}
{"bond": "C-O", "radicals_formed": "O=CC[CH]CF + [OH]", "enthalpy_of_homolysis_kj_per_mol": 407.0}
{"bond": "C-H", "radicals_formed": "O=CCC(O)[CH]F + [H]", "enthalpy_of_homolysis_kj_per_mol": 423.1}
{"bond": "O-H", "radicals_formed": "[O]C(CF)CC=O + [H]", "enthalpy_of_homolysis_kj_per_mol": 457.7}
{"bond": "C-F", "radicals_formed": "[CH2]C(O)CC=O + [F]", "enthalpy_of_homolysis_kj_per_mol": 473.7}